# Isomers of C6H10ClF, computed (gas phase, 298.15 K, machine-learned potential, ±0.4 kcal/mol)

isomer,enthalpy above the lowest of these (kcal/mol)
FC[C@H]1CC[C@@H]1CCl,28.1
C=C[C@H](Cl)CCCF,25.2
C=CCC[C@H](Cl)CF,25.1
C=CCCC[C@H](F)Cl,24.6
F[C@H]1CC[C@H](CCl)C1,7.3
F[C@H]1CCCC[C@@H]1Cl,2.3
F[C@H]1CCC[C@H](Cl)C1,0.6
F[C@@H]1CC[C@@H](Cl)CC1,0.0